## Computed enthalpies of isomers (gas phase, 298.15 K)

### C5H7BrO4S (±0.5 kcal/mol)

isomer	relative enthalpy (kcal/mol)
CS(=O)(=O)/C=C/C(=O)OCBr	20.5
CS(=O)(=O)COC(=O)/C=C/Br	20.1
CS(=O)(=O)CC(=O)C(=O)CBr	18.2
CS(=O)(=O)CC(=O)/C=C(\O)Br	12.2
C[S@@](=O)CC(=O)OC(=O)CBr	10.6
CS(=O)(=O)[C@@H]1C[C@@H](Br)C(=O)O1	2.9
CS(=O)(=O)[C@@H]1C[C@@H](Br)OC1=O	0.0

### C10H13F5OS (±0.3 kcal/mol)

isomer	relative enthalpy (kcal/mol)
FC(F)[C@@]12SCC[C@H]1CCC[C@@H]2OC(F)(F)F	5.3
FC(F)[C@@]12SCC[C@H]1CCC[C@H]2OC(F)(F)F	4.4
FC(F)[C@@]12SCC[C@@H]1CCC[C@H]2OC(F)(F)F	1.6
FC(F)[C@@]12SCC[C@@H]1CCC[C@@H]2OC(F)(F)F	0.0

### C15H22N4S (±0.3 kcal/mol)

isomer	relative enthalpy (kcal/mol)
C=CN1CCC[C@@H]2C[C@H](Sc3cnccn3)N(C)C[C@@H]21	6.6
C=CN1CCC[C@@H]2C[C@H](Sc3cnccn3)N(C)C[C@H]21	5.7
C=CN1CCC[C@@H]2C[C@@H](Sc3cnccn3)N(C)C[C@@H]21	2.7
C=CN1CCC[C@@H]2C[C@@H](Sc3cnccn3)N(C)C[C@H]21	0.0

### C4H8B2O4 (±0.2 kcal/mol)

isomer	relative enthalpy (kcal/mol)
OB(O)/C=C\C=C/B(O)O	3.0
OB(O)/C=C\C=C\B(O)O	0.8
OB(O)/C=C/C=C/B(O)O	0.0

### C16H20N2O (±0.8 kcal/mol)

isomer	relative enthalpy (kcal/mol)
N#C/C(=N\O)c1cccc(CC2CCCCCC2)c1	52.4
C(=N/[C@@H]1C[C@H]2CC[C@H]3CC[C@]32CO1)/c1ccccn1	49.2
c1cc2c(nc1O[C@@H]1CC[C@@H]3C[C@@H]3C1)N[C@@H]1CC[C@H]21	43.8
Cc1ccccc1COc1nc2c([nH]1)CCCCC2	9.2
O=C(Cc1cccc2nc[nH]c12)C1CCCCCC1	0.0

### C11H11FO2 (±0.2 kcal/mol)

isomer	relative enthalpy (kcal/mol)
Cc1ccc([C@@H](O)/C=C\C(=O)F)cc1	1.6
Cc1ccc([C@@H](O)/C=C/C(=O)F)cc1	0.0

### C3H8N2S (±0.16 kcal/mol)

isomer	relative enthalpy (kcal/mol)
CS/C=N\CN	1.7
CS/C=N/CN	0.0

### C10H9NO4 (±0.2 kcal/mol)

isomer	relative enthalpy (kcal/mol)
CC(=O)/C=C(/O)c1ccc([N+](=O)[O-])cc1	13.5
CC(=O)/C=C(\O)c1ccc([N+](=O)[O-])cc1	0.0